Heart of single atoms of Si, Si20, computed

Start (Å):
Si (0.05, 2.18, 0.02); Si (0.92, 3.99, 0.11); Si (2.64, 4.87, 0.09); Si (4.78, 4.91, -0.02); Si (6.23, 3.48, -0.10); Si (6.74, 1.57, -0.02); Si (6.10, -0.45, -0.14); Si (4.84, -1.90, 0.04); Si (3.27, -3.36, 0.09); Si (1.88, -4.76, -0.00); Si (0.52, -6.38, -0.08); Si (-1.73, -4.80, -0.03); Si (-3.22, -3.31, 0.02); Si (-4.95, -1.96, -0.02); Si (-6.09, -0.33, 0.03); Si (-6.89, 1.63, -0.02); Si (-6.25, 3.56, 0.00); Si (-4.63, 4.80, -0.07); Si (-2.75, 4.98, 0.13); Si (-0.92, 4.04, -0.01)

Relaxed: Si20
Energy released: 669 kcal/mol, ±2%